Bond dissociation enthalpies (computed, gas phase, 298.15 K, ±0.02 eV)

Nc1cc(SCOC(F)(F)F)nnn1

bond: radicals formed; bond dissociation enthalpy (eV)
C-S: Nc1cc([S])nnn1 + [CH2]OC(F)(F)F; 3.216
C-S: Nc1c[c]nnn1 + FC(F)(F)OC[S]; 3.697
C-O: [CH2]Sc1cc(N)nnn1 + [O]C(F)(F)F; 3.859
C-H: Nc1cc(S[CH]OC(F)(F)F)nnn1 + hydrogen atom, [H]; 4.233
N-H: [NH]c1cc(SCOC(F)(F)F)nnn1 + hydrogen atom, [H]; 4.392
C-O: Nc1cc(SC[O])nnn1 + F[C](F)F; 4.415
C-N: amino radical, [NH2] + FC(F)(F)OCSc1c[c]nnn1; 4.734
C-H: Nc1[c]c(SCOC(F)(F)F)nnn1 + hydrogen atom, [H]; 4.819
C-F: Nc1cc(SCO[C](F)F)nnn1 + fluorine atom, [F]; 5.533

C#CCC=CCC(F)(F)F

C-H: C#C[CH]C=CCC(F)(F)F + hydrogen atom, [H]; 3.432
C-C: C#CCC=C[CH2] + F[C](F)F; 3.763
C-H: C#CCC=C[CH]C(F)(F)F + hydrogen atom, [H]; 3.868
C-C: C#C[CH2] + [CH]=CCC(F)(F)F; 3.921
C-C: [CH]=CCC#C + [CH2]C(F)(F)F; 4.549
C-H: C#CC[C]=CCC(F)(F)F + hydrogen atom, [H]; 4.776
C-C: [C]#C + [CH2]C=CCC(F)(F)F; 4.784
C-H: C#CCC=[C]CC(F)(F)F + hydrogen atom, [H]; 4.815
C-F: C#CCC=CC[C](F)F + fluorine atom, [F]; 5.548
C-H: [C]#CCC=CCC(F)(F)F + hydrogen atom, [H]; 5.792

FC(F)(F)c1ccc(C2CCC(CCl)C2)cc1

C-H: FC(F)(F)c1ccc([C]2CCC(CCl)C2)cc1 + hydrogen atom, [H]; 3.582
C-Cl: [CH2]C1CCC(c2ccc(C(F)(F)F)cc2)C1 + chlorine atom, [Cl]; 3.682
C-C: FC(F)(F)c1ccc(C2C[CH]CC2)cc1 + [CH2]Cl; 3.699
C-H: FC(F)(F)c1ccc(C2CC[C](CCl)C2)cc1 + hydrogen atom, [H]; 4.025
C-H: FC(F)(F)c1ccc(C2[CH]CC(CCl)C2)cc1 + hydrogen atom, [H]; 4.169
C-H: FC(F)(F)c1ccc(C2C[CH]C(CCl)C2)cc1 + hydrogen atom, [H]; 4.182
C-H: FC(F)(F)c1ccc(C2[CH]C(CCl)CC2)cc1 + hydrogen atom, [H]; 4.188
C-H: FC(F)(F)c1ccc(C2CCC([CH]Cl)C2)cc1 + hydrogen atom, [H]; 4.205
C-C: FC(F)(F)c1cc[c]cc1 + ClCC1C[CH]CC1; 4.326
C-C: F[C](F)F + ClCC1CCC(c2cc[c]cc2)C1; 4.790
C-H: FC(F)(F)c1c[c]c(C2CCC(CCl)C2)cc1 + hydrogen atom, [H]; 4.872
C-H: FC(F)(F)c1[c]cc(C2CCC(CCl)C2)cc1 + hydrogen atom, [H]; 4.935
C-F: fluorine atom, [F] + F[C](F)c1ccc(C2CCC(CCl)C2)cc1; 5.182

CC(C)(C)N1CCNCC1

C-N: tert-butyl radical, C[C](C)C + C1CNCC[N]1; 3.258
C-C: methyl radical, [CH3] + C[C](C)N1CCNCC1; 3.505
C-H: CC(C)(C)N1[CH]CNCC1 + hydrogen atom, [H]; 3.981
C-H: CC(C)(C)N1C[CH]NCC1 + hydrogen atom, [H]; 4.033
N-H: CC(C)(C)N1CC[N]CC1 + hydrogen atom, [H]; 4.119
C-H: [CH2]C(C)(C)N1CCNCC1 + hydrogen atom, [H]; 4.432

N=C(Cc1ccccc1)c1ccc(F)cc1

C-C: N=[C]c1ccc(F)cc1 + benzyl radical, [CH2]c1ccccc1; 3.334
C-H: N=C([CH]c1ccccc1)c1ccc(F)cc1 + hydrogen atom, [H]; 3.714
N-H: [N]=C(Cc1ccccc1)c1ccc(F)cc1 + hydrogen atom, [H]; 4.000
C-C: [CH2]C(=N)c1ccc(F)cc1 + phenyl radical, [c]1ccccc1; 4.118
C-C: N=[C]Cc1ccccc1 + Fc1cc[c]cc1; 4.561
C-H: N=C(Cc1ccccc1)c1[c]cc(F)cc1 + hydrogen atom, [H]; 4.884
C-H: N=C(Cc1c[c]ccc1)c1ccc(F)cc1 + hydrogen atom, [H]; 4.890
C-H: N=C(Cc1[c]cccc1)c1ccc(F)cc1 + hydrogen atom, [H]; 4.893
C-H: N=C(Cc1cc[c]cc1)c1ccc(F)cc1 + hydrogen atom, [H]; 4.901
C-H: N=C(Cc1ccccc1)c1c[c]c(F)cc1 + hydrogen atom, [H]; 4.981
C-F: N=C(Cc1ccccc1)c1cc[c]cc1 + fluorine atom, [F]; 5.499

CC(C)CSCC#N

C-S: CC(C)C[S] + [CH2]C#N; 2.821
C-S: [CH2]C(C)C + N#CC[S]; 3.341
C-C: isopropyl radical, C[CH]C + [CH2]SCC#N; 3.588
C-H: CC(C)CS[CH]C#N + hydrogen atom, [H]; 3.628
C-C: methyl radical, [CH3] + C[CH]CSCC#N; 3.773
C-H: CC(C)[CH]SCC#N + hydrogen atom, [H]; 4.117
C-H: C[C](C)CSCC#N + hydrogen atom, [H]; 4.121
C-H: [CH2]C(C)CSCC#N + hydrogen atom, [H]; 4.426
C-C: [CH2]SCC(C)C + [C]#N; 4.820

C#CCC(=O)c1cccc(F)c1

C-C: C#C[CH2] + O=[C]c1cccc(F)c1; 3.112
C-H: C#C[CH]C(=O)c1cccc(F)c1 + hydrogen atom, [H]; 3.709
C-C: C#CC[C]=O + Fc1c[c]ccc1; 4.270
C-H: C#CCC(=O)c1[c]ccc(F)c1 + hydrogen atom, [H]; 4.909
C-H: C#CCC(=O)c1c[c]cc(F)c1 + hydrogen atom, [H]; 4.911
C-H: C#CCC(=O)c1[c]c(F)ccc1 + hydrogen atom, [H]; 4.978
C-H: C#CCC(=O)c1cc[c]c(F)c1 + hydrogen atom, [H]; 5.004
C-C: [C]#C + [CH2]C(=O)c1cccc(F)c1; 5.103
C-F: C#CCC(=O)c1c[c]ccc1 + fluorine atom, [F]; 5.473
C-H: [C]#CCC(=O)c1cccc(F)c1 + hydrogen atom, [H]; 5.802

O=Cc1cccc(NC(=O)CCO)c1

C-C: [CH2]C(=O)Nc1cccc(C=O)c1 + [CH2]O; 3.716
C-N: [NH]c1cccc(C=O)c1 + O=[C]CCO; 3.720
C-C: O=[C]Nc1cccc(C=O)c1 + [CH2]CO; 3.928
C-H: O=[C]c1cccc(NC(=O)CCO)c1 + hydrogen atom, [H]; 3.965
C-H: O=Cc1cccc(NC(=O)C[CH]O)c1 + hydrogen atom, [H]; 4.091
C-H: O=Cc1cccc(NC(=O)[CH]CO)c1 + hydrogen atom, [H]; 4.150
C-O: [CH2]CC(=O)Nc1cccc(C=O)c1 + hydroxyl radical, [OH]; 4.192
N-H: O=Cc1cccc([N]C(=O)CCO)c1 + hydrogen atom, [H]; 4.244
C-C: formyl radical, [CH]=O + O=C(CCO)Nc1c[c]ccc1; 4.310
O-H: [O]CCC(=O)Nc1cccc(C=O)c1 + hydrogen atom, [H]; 4.627
C-N: O=Cc1c[c]ccc1 + [NH]C(=O)CCO; 4.835
C-H: O=Cc1c[c]cc(NC(=O)CCO)c1 + hydrogen atom, [H]; 4.904
C-H: O=Cc1cc[c]c(NC(=O)CCO)c1 + hydrogen atom, [H]; 4.915
C-H: O=Cc1[c]ccc(NC(=O)CCO)c1 + hydrogen atom, [H]; 4.954
C-H: O=Cc1[c]c(NC(=O)CCO)ccc1 + hydrogen atom, [H]; 4.969